Calculated heats of reaction (isolated molecules, 298.15 K, ±0.03 eV)

reaction: type | ΔH (eV) | Gibbs energy of reaction (eV)
C=CCC(C)OS(C)(=O)=O + C ⇌ C=CCCOS(C)(=O)=O + CC: exchange of groups with methane | 0.309 | 0.268
CC(=O)C(C)OS(C)(=O)=O + O ⇌ CC(=O)C(C)O + CS(=O)(=O)O: hydrolysis of the sulfonate or sulfate | 0.076 | -0.008
CC(=O)CCCOS(C)(=O)=O + C ⇌ CC=O + CCCCOS(C)(=O)=O: exchange of groups with methane | 0.508 | 0.373
CC(=O)NCCOS(C)(=O)=O + O ⇌ CC(=O)O + CS(=O)(=O)OCCN: hydrolysis of the C(=O)-N bond | 0.330 | 0.239
CC(Br)OS(C)(=O)=O + Cl ⇌ CC(Cl)OS(C)(=O)=O + Br: exchange of bromine for chlorine | 0.043 | 0.040
CC(C)(C)CCOS(C)(=O)=O + C ⇌ CC + CC(C)CCOS(C)(=O)=O: exchange of groups with methane | 0.177 | 0.129
CC(C)C(C)OS(C)(=O)=O + ClCl ⇌ CC(C)C(C)OS(=O)(=O)CCl + Cl: chlorination of a saturated carbon | -0.951 | -0.915
CC(C)OS(C)(=O)=O + ClCl ⇌ CC(C)(Cl)OS(C)(=O)=O + Cl: chlorination of a saturated carbon | -1.267 | -1.199
CC(C=O)OS(C)(=O)=O + O ⇌ CC(OS(C)(=O)=O)C(O)O: hydration of the carbonyl group | -0.458 | 0.056
CC(CCO)OS(C)(=O)=O + N ⇌ CC(N)CCO + CS(=O)(=O)O: exchange of methylsulfonyloxy for amino | 0.163 | 0.086
CC(CCl)OS(C)(=O)=O ⇌ C=C(C)OS(C)(=O)=O + Cl: loss of hydrogen chloride | 0.644 | 0.163
CC(CO)OS(C)(=O)=O + C ⇌ CCO + CCOS(C)(=O)=O: exchange of groups with methane | 0.345 | 0.186